Reaction enthalpies from bond strengths (calculated, isolated molecules, 298.15 K, bond dissociation enthalpies in kJ/mol, from a machine-learned potential, ±2 kJ/mol)

CS(=O)c1ccc(N)cc1 + chlorine, ClCl -> CS(=O)c1ccc(N)c(Cl)c1 + hydrogen chloride, Cl; broken C-H in CS(=O)c1ccc(N)cc1 473.6, Cl-Cl in chlorine, ClCl 242.0; formed C-Cl in CS(=O)c1ccc(N)c(Cl)c1 410.1, H-Cl in hydrogen chloride, Cl 431.1; ΔH 715.6 - 841.2 = -125.6 kJ/mol